Geometry and vibrations (computed, isolated molecules, Å, at the energy minimum)

C#CC[C@H](/C=C/C(C)(C)C)OC=C, C12H18O

Vibrational wavenumbers, cm⁻¹: 23, 43, 61, 96, 114, 120, 133, 194, 231, 235, 262, 281, 304, 320, 333, 336, 359, 381, 392, 463, 492, 534, 554, 636, 642, 656, 709, 775, 833, 843, 899, 936, 946, 947, 959, 962, 990, 997, 1001, 1023, 1051, 1052, 1092, 1150, 1196, 1238, 1246, 1248, 1300, 1305, 1314, 1334, 1355, 1376, 1390, 1397, 1403, 1428, 1448, 1482, 1486, 1491, 1494, 1510, 1510, 1526, 1679, 1723, 2179, 3024, 3025, 3031, 3037, 3055, 3100, 3102, 3103, 3106, 3107, 3108, 3111, 3112, 3162, 3182, 3204, 3279, 3464
Zero-point energy: 168.3 kcal/mol
Entropy at 298.15 K (vibrations below 60 cm^-1 counted as 60): 515.4 J/(mol K)
Rotational constants (GHz): 0.846, 0.565, 0.388

31
C#CC[C@H](/C=C/C(C)(C)C)OC=C
C -1.448 -0.030 -1.395
H 2.889 -0.932 -0.014
H 0.669 1.207 -0.312
H 0.041 -1.405 2.384
C 1.045 -1.419 1.959
C 2.809 -0.146 0.737
C -2.838 1.821 0.276
H -1.237 1.006 -1.677
H -0.873 -1.381 0.230
H 2.030 0.837 3.164
C -1.227 -0.935 -2.608
H -1.424 -1.968 -2.315
C -3.408 0.762 -0.301
H 1.101 -2.235 1.238
H 3.529 -0.349 1.531
C 1.318 1.028 2.360
C 0.124 -0.814 -3.144
C 0.446 0.267 0.191
C 1.389 -0.085 1.309
C 1.243 -0.688 -3.574
H 2.226 -0.586 -3.961
O -2.839 -0.171 -1.103
H 3.079 0.801 0.267
H 0.318 1.088 2.790
H -4.460 0.546 -0.178
C -0.602 -0.437 -0.230
H -1.789 2.052 0.196
H 1.749 -1.631 2.764
H -1.956 -0.668 -3.372
H -3.463 2.471 0.867
H 1.558 1.996 1.918

O/C(=C/F)COC(F)(F)F, C4H4F4O2

Vibrational wavenumbers, cm⁻¹: 26, 48, 122, 137, 199, 264, 310, 368, 431, 442, 446, 522, 578, 627, 648, 700, 826, 883, 913, 1032, 1076, 1151, 1203, 1248, 1266, 1283, 1308, 1317, 1381, 1444, 1514, 1778, 3070, 3154, 3249, 3808
Zero-point energy: 55.4 kcal/mol
Entropy at 298.15 K (vibrations below 60 cm^-1 counted as 60): 409.7 J/(mol K)
Rotational constants (GHz): 2.531, 0.669, 0.592

14
O/C(=C/F)COC(F)(F)F
F -2.146 1.303 -1.294
H 1.530 -1.181 -0.752
H -0.816 0.812 0.858
C 0.961 -0.375 0.867
C 1.461 0.128 1.991
O -0.177 0.300 -1.059
F -1.964 -0.759 -1.857
H 2.421 -0.127 2.407
C -0.384 -0.034 0.332
O 1.674 -1.323 0.189
H -1.047 -0.897 0.390
C -1.298 0.399 -1.789
F -0.963 0.758 -3.013
F 0.747 0.996 2.729